Reaction energies (computed, isolated molecules, 298.15 K, machine-learned potential, ±0.7 kcal/mol)

| reaction | type | reaction enthalpy (kcal/mol) | ΔG (kcal/mol) |
| --- | --- | --- | --- |
| N#CN1CCOCC1 + O → NC(=O)N1CCOCC1 | addition of water to the C≡N bond | -29.6 | -18.1 |
| CC(=O)Nc1ccnc(O)n1 + O → CC(=O)O + Nc1ccnc(O)n1 | hydrolysis of the C(=O)-N bond | -0.2 | -1.5 |
| O=C(CBr)Nc1cccc(C(=O)O)c1 + Cl → O=C(CCl)Nc1cccc(C(=O)O)c1 + Br | exchange of bromine for chlorine | 1.9 | 1.9 |
| COc1ccc(C=Cc2ccc(C)cc2)cc1 + [H][H] → COc1ccc(CCc2ccc(C)cc2)cc1 | hydrogenation of the C=C bond | -23.9 | -14.8 |
| CC(C)(C)CC=CCN=[N+]=[N-] + ClCl → CC(C)(CCl)CC=CCN=[N+]=[N-] + Cl | chlorination of a saturated carbon | -28.3 | -27.2 |